**Bonds broken and formed, computed (isolated molecules, 298.15 K, bond dissociation enthalpies in kcal/mol, ±0.6 kcal/mol)**

OC(F)CCc1ccccc1 + C → CCc1ccccc1 + CC(O)F: ΔH 2.8 kcal/mol
  broken: C-C in OC(F)CCc1ccccc1 79.7, C-H in C 104.7
  formed: C-C in CCc1ccccc1 77.5, C-H in CC(O)F 104.1

CCCNCS(C)(=O)=O + O → CC(O)CNCS(C)(=O)=O + [H][H]: ΔH 16.2 kcal/mol
  broken: C-H in CCCNCS(C)(=O)=O 98.7, O-H in O 118.6
  formed: C-O in CC(O)CNCS(C)(=O)=O 97.0, H-H in [H][H] 104.1

O=C(C[N+](=O)[O-])c1cccc(Cl)c1 + Cl → Clc1cccc(Cl)c1 + O=CC[N+](=O)[O-]: ΔH 14.6 kcal/mol
  broken: C-C in O=C(C[N+](=O)[O-])c1cccc(Cl)c1 98.5, Cl-H in Cl 103.0
  formed: C-Cl in Clc1cccc(Cl)c1 96.4, C-H in O=CC[N+](=O)[O-] 90.5

CC(=O)Oc1c[nH]c2cc(CO)ccc12 + CCl → C + O=C(CCl)Oc1c[nH]c2cc(CO)ccc12: ΔH 1.3 kcal/mol
  broken: H-C in CC(=O)Oc1c[nH]c2cc(CO)ccc12 98.1, C-Cl in CCl 83.6
  formed: H-C in C 104.7, C-Cl in O=C(CCl)Oc1c[nH]c2cc(CO)ccc12 75.7